Calculated proton affinities (gas phase, 298.15 K, machine-learned potential, ±0.02 eV):

**FC(F)(F)CNCCl**

ion formed: atom, proton affinity (eV)
FC(F)(F)C[NH2+]CCl: N, 8.591

**CC(C)(C)COC(=O)CCc1ccccc1**

CC(C)(C)COC(=[OH+])CCc1ccccc1: O, 9.103
CC(C)(C)C[OH+]C(=O)CCc1ccccc1: O, 8.424

**N=C(O)Cc1ccc(F)cc1**

[NH2+]=C(O)Cc1ccc(F)cc1: N, 9.646
N=C([OH2+])Cc1ccc(F)cc1: O, 7.749

**CS(=O)(=O)c1cnon1**

CS(=O)(=O)c1cno[nH+]1: N, 7.792
CS(=O)(=[OH+])c1cnon1: O, 7.791
CS(=O)(=O)c1c[nH+]on1: N, 7.770

**CSCC=COP(=O)(O)O**

CSCC=COP(O)(O)=[OH+]: O, 9.319
C[SH+]CC=COP(=O)(O)O: S, 8.853
CSCC=COP(=O)(O)[OH2+]: O, 7.359

**CC#CCC=C=CNC(C)=O**

CC#CCC=C=CNC(C)=[OH+]: O, 9.611

**CCc1cccc(C(C)C)c1N**

CCc1cccc(C(C)C)c1[NH3+]: N, 9.400

**NC(=O)c1nc(B(O)O)c(COC2CCNC2)o1**

NC(=O)c1nc(B(O)O)c(COC2CC[NH2+]C2)o1: N, 10.054
NC(=O)c1[nH+]c(B(O)O)c(COC2CCNC2)o1: N, 9.706
NC(=[OH+])c1nc(B(O)O)c(COC2CCNC2)o1: O, 8.961
NC(=O)c1nc(B(O)O)c(C[OH+]C2CCNC2)o1: O, 8.656